Bonds broken and formed (computed, gas phase, 298.15 K, bond dissociation enthalpies in kJ/mol, ±1.9 kJ/mol)

CN(C)C(Br)CO + N (ammonia) → NC(Br)CO + CNC (dimethylamine): ΔH 33.6 kJ/mol
  broken: C-N in CN(C)C(Br)CO 363.7, N-H in N (ammonia) 448.6
  formed: C-N in NC(Br)CO 386.1, N-H in CNC (dimethylamine) 392.6